Conformers of O=C(O)c1ccc(Cl)[nH]1, calculated (isolated molecules, atoms numbered as in the SMILES, hydrogens last, machine-learned potential, ±0.1 kcal/mol):

{"conformer": "1", "shape": "O1-C2-O3-H10 0°; O1-C2-C4-C5 -180°", "energy_above_the_lowest_kcal_per_mol": 0.00}
{"conformer": "2", "shape": "O1-C2-O3-H10 0°; O1-C2-C4-C5 0°", "energy_above_the_lowest_kcal_per_mol": 1.20}
{"conformer": "3", "shape": "O1-C2-O3-H10 180°; O1-C2-C4-C5 180°", "energy_above_the_lowest_kcal_per_mol": 4.60}